## Bonds broken and formed, computed (isolated molecules, 298.15 K, bond dissociation enthalpies in kcal/mol, ±0.5 kcal/mol)

O=S(=O)(CBr)NCCl + N -> NCS(=O)(=O)NCCl + Br; broken C-Br in O=S(=O)(CBr)NCCl 68.6, N-H in N 107.2; formed C-N in NCS(=O)(=O)NCCl 90.2, Br-H in Br 87.2; ΔH 175.8 - 177.4 = -1.6 kcal/mol

O=S(=O)(CBr)NCS + OO -> ONCS + O=S(=O)(O)CBr; broken N-S in O=S(=O)(CBr)NCS 76.1, O-O in OO 50.1; formed N-O in ONCS 63.8, S-O in O=S(=O)(O)CBr 91.3; ΔH 126.2 - 155.1 = -28.9 kcal/mol

O=S(=O)(CBr)NCc1ccccc1 + ClCl -> Cl + O=S(=O)(CBr)NC(Cl)c1ccccc1; broken H-C in O=S(=O)(CBr)NCc1ccccc1 84.9, Cl-Cl in ClCl 57.8; formed H-Cl in Cl 103.0, C-Cl in O=S(=O)(CBr)NC(Cl)c1ccccc1 67.2; ΔH 142.7 - 170.2 = -27.5 kcal/mol

O=S(=O)(CC(F)(F)F)NCBr + ClCl -> O=S(=O)(NCBr)C(Cl)C(F)(F)F + Cl; broken C-H in O=S(=O)(CC(F)(F)F)NCBr 103.6, Cl-Cl in ClCl 57.8; formed C-Cl in O=S(=O)(NCBr)C(Cl)C(F)(F)F 77.9, H-Cl in Cl 103.0; ΔH 161.4 - 180.9 = -19.5 kcal/mol